## Bonds broken and formed (calculated, gas phase, 298.15 K, bond dissociation enthalpies in kJ/mol, ±3 kJ/mol)

CCc1cccc(C(=O)COC(C)=O)c1 + Cl -> CCl + CC(=O)OCC(=O)c1cccc(C)c1; broken C-C in CCc1cccc(C(=O)COC(C)=O)c1 326.3, Cl-H in Cl 431.1; formed C-Cl in CCl 349.7, C-H in CC(=O)OCC(=O)c1cccc(C)c1 376.5; ΔH 757.4 - 726.2 = 31.2 kJ/mol